# Calculated conformers of CC(C)(C)N1CCC(S)CC1 (isolated molecules, atoms numbered as in the SMILES, hydrogens last, ±0.1 kcal/mol)

{"conformer": "1", "shape": "C1-C2-N5-C6 -58°; C7-C8-S9-H26 62°; C2 on N5 equatorial; S9 on C8 equatorial", "delta_e_kcal_per_mol": 0.00}
{"conformer": "2", "shape": "C1-C2-N5-C6 -175°; C7-C8-S9-H26 -59°; C2 on N5 equatorial; S9 on C8 equatorial", "delta_e_kcal_per_mol": 0.39}
{"conformer": "3", "shape": "C1-C2-N5-C6 58°; C7-C8-S9-H26 62°; C2 on N5 equatorial; S9 on C8 axial", "delta_e_kcal_per_mol": 1.30}
{"conformer": "4", "shape": "C1-C2-N5-C6 -62°; C7-C8-S9-H26 -175°; C2 on N5 equatorial; S9 on C8 axial", "delta_e_kcal_per_mol": 1.35}
{"conformer": "5", "shape": "C1-C2-N5-C6 -68°; C7-C8-S9-H26 53°", "delta_e_kcal_per_mol": 5.06}